# Calculated geometry of O=S(=O)(C/C=N/[C@H]1CS[C@H]2NCO[C@@H]12)c1nnco1, C9H12N4O4S2 (gas phase, Å, at the energy minimum)

31
O=S(=O)(C/C=N/[C@H]1CS[C@H]2NCO[C@@H]12)c1nnco1 C9H12N4O4S2
O 3.182 -2.638 -1.243
S 2.796 -2.555 0.124
O 3.547 -3.176 1.164
C 1.089 -3.047 0.267
C 0.232 -2.147 -0.568
N -0.447 -1.247 0.012
C -1.181 -0.323 -0.827
C -2.668 -0.331 -0.504
S -3.319 1.135 -1.348
C -1.751 2.068 -1.229
N -1.845 3.177 -0.291
C -1.662 2.531 0.981
O -0.728 1.453 0.787
C -0.718 1.111 -0.594
C 2.667 -0.826 0.506
N 2.833 0.164 -0.300
N 2.544 1.307 0.457
C 2.217 0.877 1.627
O 2.279 -0.467 1.749
H 1.089 -4.084 -0.071
H 0.815 -2.979 1.317
H 0.283 -2.260 -1.654
H -1.045 -0.542 -1.895
H -2.815 -0.271 0.573
H -3.169 -1.214 -0.892
H -1.474 2.425 -2.215
H -1.071 3.809 -0.465
H -2.614 2.117 1.317
H -1.260 3.212 1.726
H 0.286 1.272 -0.991
H 1.906 1.448 2.481

Rotational constants (GHz): 0.683, 0.205, 0.176